Effects of one substituent, computed (gas phase, 298.15 K, machine-learned potential, ±0.5 kcal/mol)

Bond dissociation enthalpy

substituent	molecule	product	bond dissociation enthalpy (kcal/mol)
ethynyl	C#CCC(O)CN[N+](=O)[O-]	C#C[CH2] + O=[N+]([O-])NC[CH]O	76.6
isopropyl	CC(C)CC(O)CN[N+](=O)[O-]	[CH2]C(C)C + O=[N+]([O-])NC[CH]O	85.7
acetamido	CC(=O)NCC(O)CN[N+](=O)[O-]	[CH2]NC(C)=O + O=[N+]([O-])NC[CH]O	85.8
H	CC(O)CN[N+](=O)[O-]	[CH3] + O=[N+]([O-])NC[CH]O	87.3
carbamoyl	NC(=O)CC(O)CN[N+](=O)[O-]	[CH2]C(N)=O + O=[N+]([O-])NC[CH]O	87.4
fluoro	O=[N+]([O-])NCC(O)CF	O=[N+]([O-])NC[CH]O + [CH2]F	88.2
methylsulfonyl	CS(=O)(=O)CC(O)CN[N+](=O)[O-]	[CH2]S(C)(=O)=O + O=[N+]([O-])NC[CH]O	91.5

substituent	molecule	product	bond dissociation enthalpy (kcal/mol)
phenyl	CC(CC(=O)O)Cc1ccccc1	C[CH]CC(=O)O + [CH2]c1ccccc1	77.0
ethynyl	C#CCC(C)CC(=O)O	C#C[CH2] + C[CH]CC(=O)O	78.4
methylthio	CSCC(C)CC(=O)O	[CH2]SC + C[CH]CC(=O)O	81.4
cyano	CC(CC#N)CC(=O)O	C[CH]CC(=O)O + [CH2]C#N	83.3
carbamoyl	CC(CC(N)=O)CC(=O)O	C[CH]CC(=O)O + [CH2]C(N)=O	87.0
hydroxymethyl	CC(CCO)CC(=O)O	C[CH]CC(=O)O + [CH2]CO	88.7
bromo	CC(CBr)CC(=O)O	C[CH]CC(=O)O + [CH2]Br	89.6
nitro	CC(CC(=O)O)C[N+](=O)[O-]	C[CH]CC(=O)O + [CH2][N+](=O)[O-]	90.0

Proton affinity

substituent	molecule	product	proton affinity (kcal/mol)
methylsulfonyl	CS(=O)(=O)c1cccc(C(F)(F)F)n1	CS(=O)(=O)c1cccc(C(F)(F)F)[nH+]1	205.6
hydroxy	Oc1cccc(C(F)(F)F)n1	Oc1cccc(C(F)(F)F)[nH+]1	209.1
carbamoyl	NC(=O)c1cccc(C(F)(F)F)n1	NC(=O)c1cccc(C(F)(F)F)[nH+]1	210.4
methoxy	COc1cccc(C(F)(F)F)n1	COc1cccc(C(F)(F)F)[nH+]1	212.7
methoxycarbonyl	COC(=O)c1cccc(C(F)(F)F)n1	COC(=O)c1cccc(C(F)(F)F)[nH+]1	215.4
ethyl	CCc1cccc(C(F)(F)F)n1	CCc1cccc(C(F)(F)F)[nH+]1	217.2
cyclopropyl	FC(F)(F)c1cccc(C2CC2)n1	FC(F)(F)c1cccc(C2CC2)[nH+]1	217.3
dimethylamino	CN(C)c1cccc(C(F)(F)F)n1	CN(C)c1cccc(C(F)(F)F)[nH+]1	223.7